A distorted molecule, calculated positions (Å), displacements from the relaxed shape (Å), forces (eV/Å, ±0.009) and work on the way back, half of force times distance (eV). Atoms in the order of the SMILES, hydrogens last

## COc1ccc(C[C@@H](F)c2ccc(N)cc2)cc1

atom x y z dx dy dz Fx Fy Fz work
C1 -2.968 0.013 3.737 -0.004 -0.040 0.004 0.890 1.917 0.835 0.038
O2 -2.277 1.254 3.422 -0.009 0.020 0.029 0.241 -0.638 -0.520 0.015
C3 -1.167 1.120 2.624 -0.023 0.030 -0.014 0.769 -1.156 -0.353 0.024
C4 -0.446 2.292 2.285 0.037 0.019 -0.017 -2.504 -0.292 1.621 0.063
C5 0.688 2.203 1.563 0.019 -0.023 0.027 0.352 2.230 -0.752 0.032
C6 1.160 1.021 1.086 -0.033 0.011 0.000 2.438 -0.597 -1.317 0.044
C7 2.401 0.986 0.212 -0.001 0.004 0.016 -0.548 0.003 -0.669 0.005
C8 2.052 1.218 -1.272 0.023 -0.003 -0.007 -1.048 -0.466 0.259 0.012
F9 3.222 1.291 -2.006 0.002 -0.018 -0.017 0.180 0.155 0.055 0.002
C10 1.159 0.139 -1.876 -0.012 0.004 -0.036 -0.269 0.142 0.333 0.004
C11 -0.259 0.226 -1.872 -0.043 -0.028 -0.032 3.132 3.617 1.715 0.145
C12 -1.020 -0.766 -2.286 0.003 0.014 0.008 -1.971 -2.142 -1.106 0.022
C13 -0.453 -1.935 -2.774 0.001 0.025 0.000 2.051 -1.082 0.014 0.012
N14 -1.249 -2.998 -3.162 0.012 0.025 0.026 -1.467 -0.701 -1.215 0.033
C15 0.979 -2.110 -2.745 0.041 -0.030 0.035 -1.965 0.322 -0.658 0.057
C16 1.742 -1.036 -2.334 0.005 0.011 -0.022 0.133 -0.071 0.270 0.003
C17 0.550 -0.146 1.384 0.029 0.010 -0.047 -2.989 -0.188 1.877 0.088
C18 -0.663 -0.131 2.164 -0.024 0.000 -0.040 1.078 1.847 -0.270 0.008
H19 -2.316 -0.596 4.354 0.025 0.019 0.020 -0.045 -0.295 -0.034 0.004
H20 -3.281 -0.469 2.852 0.021 0.007 0.012 -0.287 -0.672 -0.942 0.011
H21 -3.813 0.359 4.310 0.009 -0.009 -0.006 -0.260 -0.178 0.145 0.001
H22 -0.889 3.217 2.666 -0.002 0.006 0.012 0.470 -0.138 -0.284 0.003
H23 1.167 3.139 1.259 -0.008 -0.011 -0.026 0.066 -0.357 0.227 0.001
H24 3.112 1.746 0.485 -0.001 -0.010 -0.005 0.255 0.396 0.233 0.003
H25 2.896 0.032 0.277 -0.012 0.016 0.015 0.185 -0.467 0.151 0.004
H26 1.534 2.174 -1.317 0.007 -0.011 0.046 0.065 0.252 -0.313 0.008
H27 -0.673 1.162 -1.456 0.002 0.000 0.012 0.002 -0.655 -0.352 0.002
H28 -2.094 -0.671 -2.265 0.006 0.002 0.013 -0.165 -0.063 -0.033 0.001
H29 -2.169 -2.743 -3.551 0.006 0.001 -0.045 0.788 0.028 0.625 0.012
H30 -0.850 -3.661 -3.826 -0.029 -0.023 0.026 0.233 0.431 0.527 0.001
H31 1.430 -3.021 -3.154 0.038 -0.030 -0.004 -0.230 0.362 0.299 0.010
H32 2.810 -1.137 -2.340 -0.003 0.016 -0.009 0.349 0.087 0.012 0.000
H33 0.926 -1.081 1.079 0.028 0.028 -0.003 0.436 -0.892 -0.456 0.006
H34 -1.119 -1.039 2.454 0.012 0.020 0.005 -0.365 -0.740 0.077 0.009

Sum of the work: 0.684 eV. Energy above the relaxed shape: 0.678 eV